## Computed isomers of C11H25BN4O3 (gas phase, 298.15 K, ±0.3 kcal/mol)

isomer	enthalpy above the lowest of these (kcal/mol)
CC(=O)N[C@H]1CCCCC[C@](B(O)O)(N(C)CN)N1	0.0
CC(=O)N[C@H]1CCCCC[C@@](B(O)O)(N(C)CN)N1	5.7